**Calculated bond strengths (gas phase, 298.15 K, ±2 kJ/mol)**

**O=C(O)C1(Oc2cccc(Cl)n2)CCCC2COCCC21**

bond	radicals formed	bond dissociation enthalpy (kJ/mol)
C-H	O=C(O)C1(Oc2cc[c]c(Cl)n2)CCCC2COCCC21 + hydrogen atom, [H]	494
C-H	O=C(O)C1(Oc2[c]ccc(Cl)n2)CCCC2COCCC21 + hydrogen atom, [H]	488
C-H	O=C(O)C1(Oc2c[c]cc(Cl)n2)CCCC2COCCC21 + hydrogen atom, [H]	477
O-H	[O]C(=O)C1(Oc2cccc(Cl)n2)CCCC2COCCC21 + hydrogen atom, [H]	463
C-O	O=[C]C1(Oc2cccc(Cl)n2)CCCC2COCCC21 + hydroxyl radical, [OH]	457
C-O	[O]C1(C(=O)O)CCCC2COCCC21 + Clc1ccc[c]n1	430
C-H	O=C(O)C1(Oc2cccc(Cl)n2)CCCC2COC[CH]C21 + hydrogen atom, [H]	427
C-H	O=C(O)C1(Oc2cccc(Cl)n2)[CH]CCC2COCCC21 + hydrogen atom, [H]	423
C-H	O=C(O)C1(Oc2cccc(Cl)n2)C[CH]CC2COCCC21 + hydrogen atom, [H]	417
C-H	O=C(O)C1(Oc2cccc(Cl)n2)CC[CH]C2COCCC21 + hydrogen atom, [H]	417
C-H	O=C(O)C1(Oc2cccc(Cl)n2)CCC[C]2COCCC21 + hydrogen atom, [H]	416
C-H	O=C(O)C1(Oc2cccc(Cl)n2)CCCC2COCC[C]21 + hydrogen atom, [H]	414
C-H	O=C(O)C1(Oc2cccc(Cl)n2)CCCC2CO[CH]CC21 + hydrogen atom, [H]	413
C-H	O=C(O)C1(Oc2cccc(Cl)n2)CCCC2[CH]OCCC21 + hydrogen atom, [H]	410
C-Cl	O=C(O)C1(Oc2ccc[c]n2)CCCC2COCCC21 + chlorine atom, [Cl]	401
C-C	O=[C]O + Clc1cccc(O[C]2CCCC3COCCC23)n1	374
C-O	O=C(O)[C]1CCCC2COCCC12 + [O]c1cccc(Cl)n1	280

**CCC(Cl)CCc1ccc(OC)cc1**

bond	radicals formed	bond dissociation enthalpy (kJ/mol)
C-H	CCC(Cl)CCc1c[c]c(OC)cc1 + hydrogen atom, [H]	473
C-H	CCC(Cl)CCc1[c]cc(OC)cc1 + hydrogen atom, [H]	470
C-C	[CH2]CC(Cl)CC + COc1cc[c]cc1	439
C-H	[CH2]CC(Cl)CCc1ccc(OC)cc1 + hydrogen atom, [H]	427
C-O	CCC(Cl)CCc1cc[c]cc1 + methoxy radical, C[O]	426
C-H	CCC(Cl)[CH]Cc1ccc(OC)cc1 + hydrogen atom, [H]	415
C-H	[CH2]Oc1ccc(CCC(Cl)CC)cc1 + hydrogen atom, [H]	411
C-H	C[CH]C(Cl)CCc1ccc(OC)cc1 + hydrogen atom, [H]	409
C-H	CC[C](Cl)CCc1ccc(OC)cc1 + hydrogen atom, [H]	404
C-C	methyl radical, [CH3] + [CH2]C(Cl)CCc1ccc(OC)cc1	379
C-C	CC[CH]Cl + [CH2]Cc1ccc(OC)cc1	377
C-H	CCC(Cl)C[CH]c1ccc(OC)cc1 + hydrogen atom, [H]	372
C-C	ethyl radical, [CH2]C + COc1ccc(CC[CH]Cl)cc1	371
C-Cl	CC[CH]CCc1ccc(OC)cc1 + chlorine atom, [Cl]	363
C-C	[CH2]C(Cl)CC + [CH2]c1ccc(OC)cc1	327
C-O	CCC(Cl)CCc1ccc([O])cc1 + methyl radical, [CH3]	268

**N#CCCCCN**

bond	radicals formed	bond dissociation enthalpy (kJ/mol)
C-C	[C]#N + [CH2]CCCN	512
N-H	N#CCCCC[NH] + hydrogen atom, [H]	417
C-H	N#CCC[CH]CN + hydrogen atom, [H]	416
C-H	N#CC[CH]CCN + hydrogen atom, [H]	415
C-H	N#C[CH]CCCN + hydrogen atom, [H]	388
C-H	N#CCCC[CH]N + hydrogen atom, [H]	387
C-C	[CH2]CC#N + [CH2]CN	383
C-N	[CH2]CCCC#N + amino radical, [NH2]	360
C-C	[CH2]C#N + [CH2]CCN	352
C-C	[CH2]CCC#N + [CH2]N	347

**O=CC1CCC(Br)CC1**

bond	radicals formed	bond dissociation enthalpy (kJ/mol)
C-H	O=CC1[CH]CC(Br)CC1 + hydrogen atom, [H]	416
C-H	O=CC1CC[C](Br)CC1 + hydrogen atom, [H]	409
C-H	O=CC1C[CH]C(Br)CC1 + hydrogen atom, [H]	403
C-H	O=[C]C1CCC(Br)CC1 + hydrogen atom, [H]	373
C-H	O=C[C]1CCC(Br)CC1 + hydrogen atom, [H]	363
C-C	formyl radical, [CH]=O + BrC1CC[CH]CC1	345
C-Br	O=CC1CC[CH]CC1 + bromine atom, [Br]	301

**CC(=O)OCC=Cc1cccc(O)c1**

bond	radicals formed	bond dissociation enthalpy (kJ/mol)
C-C	[CH]=CCOC(C)=O + Oc1c[c]ccc1	491
C-H	CC(=O)OCC=Cc1cc[c]c(O)c1 + hydrogen atom, [H]	476
C-H	CC(=O)OCC=Cc1[c]ccc(O)c1 + hydrogen atom, [H]	475
C-H	CC(=O)OCC=Cc1c[c]cc(O)c1 + hydrogen atom, [H]	472
C-O	CC(=O)OCC=Cc1c[c]ccc1 + hydroxyl radical, [OH]	467
C-H	CC(=O)OCC=Cc1[c]c(O)ccc1 + hydrogen atom, [H]	465
C-H	CC(=O)OC[C]=Cc1cccc(O)c1 + hydrogen atom, [H]	460
C-H	CC(=O)OCC=[C]c1cccc(O)c1 + hydrogen atom, [H]	428
C-O	acetyl radical, C[C]=O + [O]CC=Cc1cccc(O)c1	420
C-C	[CH2]OC(C)=O + [CH]=Cc1cccc(O)c1	419
C-H	[CH2]C(=O)OCC=Cc1cccc(O)c1 + hydrogen atom, [H]	412
C-C	methyl radical, [CH3] + O=[C]OCC=Cc1cccc(O)c1	394
O-H	CC(=O)OCC=Cc1cccc([O])c1 + hydrogen atom, [H]	367
C-H	CC(=O)O[CH]C=Cc1cccc(O)c1 + hydrogen atom, [H]	332
C-O	CC([O])=O + [CH2]C=Cc1cccc(O)c1	291